## Calculated bond dissociation enthalpy by substituent (isolated molecules, 298.15 K, from a machine-learned potential, ±0.5 kcal/mol)

| substituent | molecule | product | bond dissociation enthalpy (kcal/mol) |
| --- | --- | --- | --- |
| methylsulfonyl | CCNC(=O)NCS(C)(=O)=O | [CH2]C + CS(=O)(=O)CNC([NH])=O | 92.7 |
| hydroxymethyl | CCNC(=O)NCCO | [CH2]C + [NH]C(=O)NCCO | 91.3 |
| cyano | CCNC(=O)NCC#N | [CH2]C + N#CCNC([NH])=O | 91.9 |
| vinyl | C=CCNC(=O)NCC | C=CCNC([NH])=O + [CH2]C | 90.2 |
| carbamoyl | CCNC(=O)NCC(N)=O | [CH2]C + [NH]C(=O)NCC(N)=O | 90.8 |